Distorted molecules, calculated forces (eV/Å, ±0.009) and positions (Å). Atoms in the order of the SMILES, hydrogens last

CN(C)c1cccnc1-c1ccncc1

Energy above the relaxed shape: 0.60 eV

28
forces, positions
C 0.89 -0.63 0.53 1.91 1.61 1.62
N 0.50 -0.90 0.19 0.85 1.08 0.79
C 0.47 0.64 2.21 0.27 2.11 -0.05
C -1.78 0.57 -0.57 1.19 -0.14 0.14
C 1.29 -1.43 -0.49 2.46 -0.60 0.00
C 0.45 2.55 1.36 2.71 -1.82 -0.73
C -0.43 -1.07 -0.31 1.66 -2.40 -1.33
N -0.15 -0.70 -0.71 0.39 -1.98 -1.18
C -1.33 1.12 1.10 0.15 -0.91 -0.48
C 4.64 0.63 3.08 -1.37 -0.62 -0.31
C -1.03 -0.09 -1.41 -1.85 -0.18 0.94
C 0.16 -0.22 0.65 -3.21 0.05 1.00
N 0.00 -0.74 -1.99 -4.06 -0.14 0.01
C -1.24 0.99 1.12 -3.53 -0.61 -1.17
C -2.12 -1.24 -3.30 -2.18 -0.81 -1.33
H -0.01 0.16 0.27 1.50 2.44 2.18
H -0.32 -0.07 0.05 2.78 1.98 1.05
H -0.57 0.86 -0.67 2.30 0.82 2.32
H 0.87 0.62 -0.83 1.02 2.54 -0.67
H 0.17 -0.19 -0.34 -0.15 2.88 0.61
H -1.58 -0.85 -1.24 -0.50 1.73 -0.63
H -0.05 -0.01 0.01 3.30 -0.08 0.42
H 0.14 -0.37 -0.14 3.73 -2.14 -0.82
H 0.00 -0.27 -0.34 1.78 -3.30 -1.89
H 0.71 0.07 0.69 -1.23 0.00 1.76
H 0.03 0.18 0.06 -3.67 0.35 1.94
H 0.43 0.02 0.52 -4.25 -0.75 -2.00
H -0.11 0.36 0.51 -1.80 -1.23 -2.28

C[S@@](=O)N[C@H](C(=O)O)c1ccc(Cl)cc1

Energy above the relaxed shape: 9.25 eV

25
forces, positions
C -13.19 -1.25 4.79 -0.38 -1.64 -2.23
S 2.29 1.63 -5.93 -1.47 -0.26 -2.64
O -0.02 -0.54 2.14 -2.89 -0.47 -2.37
N -0.58 -9.56 3.15 -0.58 0.90 -1.77
C 4.52 6.69 -2.80 -0.97 0.65 -0.30
C -1.59 5.00 4.48 -1.10 2.18 -0.04
O -0.31 -6.13 1.54 -0.96 3.33 -0.60
O 0.89 1.30 -4.07 -1.55 2.27 1.48
C -4.41 -3.29 1.30 0.30 0.24 0.50
C 0.01 -2.49 4.33 1.60 0.38 0.22
C 2.67 7.74 -11.22 2.60 -0.37 1.16
C -3.19 -6.40 11.49 2.02 -1.20 1.84
Cl -0.10 -0.74 -0.37 3.22 -1.84 3.10
C 4.00 3.95 -9.07 0.60 -1.34 2.49
C 8.64 0.42 1.89 -0.20 -0.69 1.51
H -0.14 -1.19 -1.72 -0.81 -2.54 -2.53
H 1.86 -0.07 -0.37 -0.84 -1.73 -1.17
H 10.33 2.18 -0.83 0.50 -1.45 -2.30
H -1.11 5.95 -2.16 -0.66 1.73 -2.11
H -0.72 -1.25 0.71 -1.96 0.29 -0.24
H 0.13 -1.29 0.43 -1.69 3.26 1.48
H 1.80 2.06 -3.42 1.74 0.76 -0.68
H -1.94 -0.52 2.14 3.66 -0.27 0.67
H -0.72 -1.76 2.30 0.44 -1.85 3.34
H -9.11 -0.42 1.27 -1.05 -0.88 1.82

Cc1ccc([C@@H](O)CC(=O)C[S@](C)=O)cc1

Energy above the relaxed shape: 9.03 eV

32
forces, positions
C -9.77 8.29 -9.77 -2.28 -1.37 4.99
C -9.23 10.65 8.08 -1.54 -1.18 3.43
C 7.99 -6.94 -10.41 -1.00 -2.11 2.90
C -4.60 3.59 2.84 -0.40 -1.85 1.54
C 2.21 -8.01 5.06 -0.78 -0.60 0.87
C 4.57 0.52 -15.45 -0.14 -0.41 -0.24
O 0.44 -0.66 3.20 -0.74 0.79 -1.07
C 1.19 -2.96 1.32 1.43 -0.16 -0.31
C -0.73 -5.90 0.85 2.18 -0.05 -1.67
O -1.20 4.24 0.77 2.70 -1.17 -2.05
C -2.05 0.74 3.14 2.11 1.13 -2.54
S 9.57 2.47 -5.42 1.18 0.73 -3.96
C -4.44 -2.62 -0.91 1.24 2.50 -4.58
O -8.21 -1.76 2.45 -0.09 0.31 -3.71
C -4.28 2.51 5.00 -1.29 0.38 1.51
C -0.85 2.58 3.43 -1.84 0.06 2.75
H 0.63 -0.49 0.37 -2.45 -0.37 5.39
H 3.38 0.42 0.95 -3.45 -1.74 4.72
H 7.41 -8.20 6.00 -1.71 -1.95 5.33
H 0.17 -2.34 1.75 -0.76 -3.06 3.15
H 1.43 -2.14 -1.53 0.08 -2.59 1.03
H -0.03 2.09 2.75 -0.24 -1.34 -1.13
H 0.19 -0.86 -0.82 -0.68 0.66 -2.01
H -1.58 1.90 -1.20 2.01 -1.08 0.22
H 0.40 1.63 0.65 1.60 0.64 0.36
H 1.73 0.91 -1.37 3.12 1.39 -2.61
H 0.52 -0.28 -0.15 1.54 1.92 -2.00
H 1.84 0.33 1.11 0.53 2.44 -5.50
H 2.06 0.58 -0.64 2.19 2.88 -4.66
H -0.39 0.79 0.89 0.66 3.04 -3.87
H -0.26 1.56 -0.72 -1.44 1.31 1.07
H 1.89 -2.63 -2.22 -2.46 0.94 3.44

[N-]=[N+]=NC(=O)/C=C\Cl

Energy above the relaxed shape: 0.89 eV

10
forces, positions
N 0.05 0.02 0.02 -2.92 -0.25 -2.25
N -0.08 -0.03 -0.04 -1.97 0.12 -1.77
N 0.10 0.02 0.07 -0.92 0.61 -1.30
C -0.38 -0.27 -0.11 -0.42 -0.18 -0.22
O 0.16 0.20 -0.03 -0.94 -1.18 0.18
C 0.00 -0.76 0.65 0.81 0.44 0.31
C -0.71 -1.95 1.08 1.55 -0.01 1.33
Cl 0.71 3.17 -2.14 1.16 -1.68 2.45
H 0.11 0.06 0.05 1.15 1.34 -0.19
H 0.05 -0.47 0.44 2.44 0.51 1.64

C=C[C@@H](N)OC/C=C\C

Energy above the relaxed shape: 3.45 eV

22
forces, positions
C -9.88 -5.43 2.84 -0.59 -2.52 -0.59
C 2.54 5.95 -1.17 0.39 -1.90 -0.97
C 3.30 3.18 0.47 0.25 -0.45 -1.33
N 1.73 3.75 3.31 0.81 -0.33 -2.66
O 0.18 -1.62 0.84 -0.97 0.28 -1.20
C -7.14 0.92 -2.10 -1.17 0.56 0.20
C 1.70 2.10 -1.46 -0.62 1.80 0.57
C 1.16 -0.20 4.82 0.41 1.92 1.37
C 2.17 -2.51 -4.03 0.86 0.89 2.45
H 2.47 0.04 -0.38 -1.71 -2.16 -0.58
H 0.87 0.29 -0.15 -0.66 -3.55 -0.21
H 2.81 -1.15 -0.06 1.35 -2.15 -0.79
H -1.48 -2.42 -2.09 1.01 0.27 -0.55
H -2.05 -1.82 -2.53 0.34 -0.83 -3.30
H -0.03 -1.23 -0.35 0.82 0.69 -2.87
H 1.06 -1.50 0.96 -1.16 -0.26 0.84
H 3.26 -0.74 -0.64 -2.48 0.79 0.31
H -0.74 -0.74 0.14 -0.74 2.69 -0.06
H 0.11 0.02 -0.53 0.80 2.90 1.62
H -1.01 -0.06 -0.25 2.00 0.90 2.45
H 0.24 2.49 0.79 0.63 -0.24 2.14
H -1.27 0.68 1.58 0.69 1.03 3.47

C[S@@](=O)[C@@H](CC=O)C[C@@H]1CO1

Energy above the relaxed shape: 2.50 eV

23
forces, positions
C 0.00 0.01 0.05 0.48 -2.32 0.59
S -0.12 -0.09 -0.17 1.32 -1.18 -0.51
O 0.17 0.07 0.09 0.79 -1.39 -1.89
C -0.14 -0.10 0.12 0.53 0.37 0.13
C -0.04 0.05 -0.04 1.63 1.42 0.27
C -0.01 -0.01 -0.02 2.61 1.09 1.36
O -0.01 -0.02 0.03 2.52 0.12 2.07
C 1.99 3.45 1.02 -0.58 0.83 -0.80
C 4.01 -10.81 -6.37 -1.80 0.16 -0.65
C -4.75 2.52 0.47 -3.12 0.35 -0.61
O -0.89 0.93 3.34 -2.41 -0.29 0.46
H 0.02 -0.01 0.00 0.85 -2.14 1.59
H -0.02 0.01 -0.06 -0.60 -2.18 0.53
H 0.00 0.00 -0.01 0.75 -3.32 0.26
H 0.04 0.01 0.00 0.13 0.13 1.11
H 0.02 -0.03 -0.01 1.20 2.40 0.51
H 0.01 0.00 0.00 2.18 1.55 -0.66
H 0.00 0.01 -0.01 3.44 1.80 1.50
H 0.99 1.08 0.05 -0.92 1.81 -0.45
H -0.48 -0.30 0.00 -0.20 0.93 -1.81
H -0.31 3.12 1.35 -1.60 -1.04 -1.35
H 0.50 -0.05 -0.51 -3.95 -0.22 -1.01
H -0.98 0.16 0.65 -3.30 1.41 -0.47

COCCC(=O)N(C)CCO

Energy above the relaxed shape: 4.03 eV

26
forces, positions
C 1.83 -8.58 -7.66 -0.73 -1.62 2.66
O 0.32 -2.54 0.67 -0.74 -1.07 1.25
C -0.20 -2.23 4.42 -0.44 -2.12 0.21
C -2.87 1.39 -4.52 -0.39 -1.47 -1.02
C 5.33 0.71 -0.47 0.70 -0.55 -1.32
O -3.99 1.30 0.80 1.89 -1.04 -1.53
N 2.97 -1.31 0.48 0.51 0.82 -1.39
C -5.95 -6.09 -10.50 1.87 1.62 -1.51
C -1.50 -1.16 3.36 -0.61 1.53 -0.92
C -2.73 2.09 -3.93 -0.31 2.25 0.48
O -0.08 -4.75 2.04 0.30 1.52 1.39
H 0.93 1.44 0.02 -1.48 -2.48 2.73
H -0.36 -0.08 -0.30 0.28 -1.99 2.89
H -2.35 7.89 6.02 -0.89 -0.90 3.19
H 2.01 1.99 0.48 -1.30 -2.98 0.19
H -1.72 0.57 0.42 0.61 -2.60 0.37
H 0.61 -0.37 0.40 -1.37 -0.98 -1.26
H 0.24 -0.19 -0.25 -0.33 -2.25 -1.77
H -0.40 2.04 2.57 2.36 0.90 -2.35
H 0.03 2.24 -0.68 1.48 2.40 -2.07
H 4.35 1.42 7.37 2.36 1.82 -0.75
H 0.04 0.21 -0.32 -1.05 2.23 -1.60
H 0.51 0.58 -1.10 -1.39 0.80 -0.55
H 1.52 -0.27 0.06 -1.35 2.67 0.74
H 0.22 1.20 0.50 0.36 3.01 0.14
H 1.25 2.49 0.10 -0.11 0.55 1.37